Heats of reaction, computed (gas phase, 298.15 K, from a machine-learned potential, ±0.03 eV)

reaction	ΔH (eV)	Gibbs energy of reaction (eV)
CC(=O)OCSCc1ccccc1 + chlorine, ClCl = CC(=O)OC(Cl)SCc1ccccc1 + hydrogen chloride, Cl	-1.155	-1.153
CC(=O)OCSCc1ccccc1 + methane, C = ethane, CC + O=COCSCc1ccccc1	0.482	0.431
CC(=O)OCSCc1ccccc1 + nitric acid, O[N+](=O)[O-] = CC(=O)OCSCc1ccccc1[N+](=O)[O-] + water, O	-1.205	-1.132
CC(=O)OCSCc1ccccc1 + hydrogen peroxide, OO = CC(=O)OCS(=O)Cc1ccccc1 + water, O	-2.079	-2.038
CC(=O)OCSCc1ccccc1 + water, O = acetic acid, CC(=O)O + OCSCc1ccccc1	0.095	-0.011
CC(=O)OCSCc1ccccc1 + chlorine, ClCl = CC(=O)OCSC(Cl)c1ccccc1 + hydrogen chloride, Cl	-1.173	-1.162
CC(=O)OCSCc1ccccc1 + chlorine, ClCl = CC(=O)OCSCc1ccccc1Cl + hydrogen chloride, Cl	-1.235	-1.232
CC(=O)OCSCc1ccccc1 + nitric acid, O[N+](=O)[O-] = CC(=O)OCSCc1ccc([N+](=O)[O-])cc1 + water, O	-1.345	-1.300
CC#CC(C(=O)O)C(=O)O + hydrogen, [H][H] = CC=CC(C(=O)O)C(=O)O	-1.839	-1.417
CC#CC(C(=O)O)C(=O)O + chlorine, ClCl = CC#CC(Cl)(C(=O)O)C(=O)O + hydrogen chloride, Cl	-0.905	-0.892
CC#CC(C(=O)O)C(=O)O + methylamine, CN = CC#CC(C(=O)O)C(=O)NC + water, O	-0.593	-0.547
CC#CC(C(=O)O)C(=O)O + methanol, CO = CC#CC(C(=O)O)C(=O)OC + water, O	-0.261	-0.206
CC#CC(C(=O)O)C(=O)O + methane, C = C#CC(C(=O)O)C(=O)O + ethane, CC	0.355	0.363
CC#CC(C(=O)O)C(=O)O = CC#CCC(=O)O + carbon dioxide, O=C=O	-0.529	-1.014
CC#CC(C(=O)O)C(=O)O + chlorine, ClCl = O=C(O)C(C#CCCl)C(=O)O + hydrogen chloride, Cl	-1.002	-0.956
COC(CC(F)F)(OC)C1CCC1 + chlorine, ClCl = COC(CC(F)F)(OCCl)C1CCC1 + hydrogen chloride, Cl	-1.355	-1.317
COC(CC(F)F)(OC)C1CCC1 + hydrogen, [H][H] = CCC(C)C(CC(F)F)(OC)OC	-1.381	-1.052
COC(CC(F)F)(OC)C1CCC1 + methane, C = CCC(OC)(OC)C1CCC1 + FCF	0.384	0.305
COC(CC(F)F)(OC)C1CCC1 + hydrogen, [H][H] = CCCCC(CC(F)F)(OC)OC	-1.402	-1.087
COC(CC(F)F)(OC)C1CCC1 + chlorine, ClCl = COC(OC)(C1CCC1)C(Cl)C(F)F + hydrogen chloride, Cl	-0.857	-0.810
COC(CC(F)F)(OC)C1CCC1 + methane, C = CCC(F)F + COC(OC)C1CCC1	0.208	0.052
CS(=O)(=O)c1cccc(C(=O)C[N+](=O)[O-])c1 + nitric acid, O[N+](=O)[O-] = CS(=O)(=O)c1cccc(C(=O)C[N+](=O)[O-])c1[N+](=O)[O-] + water, O	-0.751	-0.659
CS(=O)(=O)c1cccc(C(=O)C[N+](=O)[O-])c1 + water, O = CS(=O)(=O)c1cccc(C(O)(O)C[N+](=O)[O-])c1	-0.379	0.143
CS(=O)(=O)c1cccc(C(=O)C[N+](=O)[O-])c1 + hydroxylamine, NO = CS(=O)(=O)c1cccc(C(C[N+](=O)[O-])=NO)c1 + water, O	-0.510	-0.436
CS(=O)(=O)c1cccc(C(=O)C[N+](=O)[O-])c1 + methylamine, CN = CN=C(C[N+](=O)[O-])c1cccc(S(C)(=O)=O)c1 + water, O	-0.127	-0.065
CS(=O)(=O)c1cccc(C(=O)C[N+](=O)[O-])c1 + hydrogen, [H][H] = CS(=O)(=O)c1cccc(C(O)C[N+](=O)[O-])c1	-0.804	-0.415
CS(=O)(=O)c1cccc(C(=O)C[N+](=O)[O-])c1 + methane, C = Cc1cccc(S(C)(=O)=O)c1 + O=CC[N+](=O)[O-]	0.399	0.219
CS(=O)(=O)c1cccc(C(=O)C[N+](=O)[O-])c1 + chlorine, ClCl = CS(=O)(=O)c1cccc(C(=O)C[N+](=O)[O-])c1Cl + hydrogen chloride, Cl	-0.919	-0.880
CS(=O)(=O)c1cccc(C(=O)C[N+](=O)[O-])c1 + methanol, CO = COC(O)(C[N+](=O)[O-])c1cccc(S(C)(=O)=O)c1	-0.582	0.000